Calculated vibrations of CN(C)CC(=O)O/N=C/B(O)O, C5H11BN2O4 (isolated molecules, harmonic):

Vibrational wavenumbers, cm⁻¹: 24, 37, 62, 64, 116, 143, 152, 236, 245, 255, 261, 282, 368, 376, 395, 454, 470, 562, 566, 587, 646, 667, 740, 848, 879, 948, 969, 970, 1004, 1030, 1064, 1072, 1087, 1126, 1130, 1184, 1223, 1282, 1318, 1322, 1412, 1419, 1444, 1461, 1472, 1481, 1496, 1502, 1514, 1519, 1648, 1862, 2929, 2937, 2943, 3079, 3080, 3095, 3125, 3129, 3153, 3813, 3856
Zero-point energy: 4.930 eV
Entropy at 298.15 K (vibrations below 60 cm^-1 counted as 60): 485.7 J/(mol K)
Rotational constants (GHz): 3.366, 0.295, 0.279